Geometry and vibrations, calculated (gas phase, Å, at the energy minimum)

**CC[C@H](C)CC(C)(C)C, C9H20**

Vibrational wavenumbers, cm⁻¹: 59, 79, 132, 190, 218, 234, 235, 261, 271, 292, 308, 350, 354, 384, 410, 440, 473, 498, 751, 788, 845, 881, 913, 948, 950, 959, 969, 987, 1032, 1035, 1046, 1066, 1121, 1155, 1194, 1231, 1244, 1282, 1295, 1315, 1338, 1346, 1392, 1395, 1401, 1403, 1412, 1417, 1428, 1484, 1486, 1488, 1493, 1494, 1505, 1507, 1509, 1511, 1514, 1518, 1525, 3008, 3013, 3020, 3021, 3023, 3028, 3029, 3035, 3052, 3057, 3095, 3096, 3098, 3099, 3102, 3105, 3107, 3109, 3114, 3119
Zero-point energy: 171.7 kcal/mol
Entropy at 298.15 K (vibrations below 60 cm^-1 counted as 60): 435.9 J/(mol K)
Rotational constants (GHz): 2.095, 1.042, 0.847

29
CC[C@H](C)CC(C)(C)C
H -2.10 0.93 -1.58
C -0.50 1.32 -0.17
H -0.61 -1.15 0.77
C 0.03 -1.25 -0.11
H 1.99 -2.03 -0.51
H 2.81 -2.08 1.85
H 2.27 -0.45 1.44
C -0.74 -2.04 -1.17
C -1.97 1.07 -0.50
H -2.57 1.93 -0.19
C 1.94 -1.48 1.57
H -2.35 0.19 0.01
H -0.67 0.67 1.91
H 0.99 -3.07 0.49
H -1.06 -3.01 -0.78
H -0.14 2.48 -1.97
C -0.35 1.54 1.34
H 1.42 0.40 -0.34
H 1.24 -1.50 2.41
H -0.96 2.39 1.66
C 0.39 0.16 -0.63
H 0.39 0.14 -1.72
H 0.69 1.75 1.60
H 1.01 2.79 -0.67
H -1.63 -1.50 -1.51
H -0.11 -2.22 -2.04
C 1.27 -2.03 0.32
C -0.04 2.59 -0.89
H -0.62 3.45 -0.58

**C#C[C@]1(C(=O)OC)C[C@H](NO)CN1, C8H12N2O3**

Vibrational wavenumbers, cm⁻¹: 23, 54, 90, 98, 129, 150, 159, 174, 215, 246, 310, 332, 361, 383, 395, 465, 481, 525, 545, 631, 652, 660, 744, 783, 810, 864, 878, 888, 944, 964, 986, 1024, 1061, 1074, 1087, 1123, 1172, 1185, 1186, 1219, 1243, 1271, 1286, 1300, 1329, 1341, 1356, 1391, 1459, 1478, 1496, 1497, 1505, 1508, 1522, 1789, 2175, 3000, 3067, 3088, 3105, 3112, 3150, 3153, 3184, 3463, 3472, 3538, 3845
Zero-point energy: 127.5 kcal/mol
Entropy at 298.15 K (vibrations below 60 cm^-1 counted as 60): 481.0 J/(mol K)
Rotational constants (GHz): 1.317, 0.535, 0.487

25
C#C[C@]1(C(=O)OC)C[C@H](NO)CN1
H -1.43 -1.78 -0.39
H 0.50 1.29 1.33
H -3.10 0.12 -0.32
H 0.63 1.47 -0.42
H 2.83 -1.93 -2.41
H 1.82 -2.33 2.99
H -1.95 0.51 2.04
H 2.33 -0.43 -3.20
C 0.77 -1.25 1.29
H -1.81 0.32 -1.53
C 0.09 -0.55 0.20
C -1.42 1.37 0.31
C -2.02 0.21 -0.46
N -1.32 -0.93 0.14
H 3.79 -0.44 -2.17
C 0.80 -0.93 -1.11
H -1.58 2.33 -0.18
N -2.09 1.42 1.61
C 2.79 -0.85 -2.31
C 1.33 -1.82 2.19
O 2.05 -0.48 -1.14
H -2.01 2.95 2.72
C 0.06 0.99 0.38
O 0.28 -1.57 -2.00
O -1.34 2.32 2.45

**O[C@H]1CCC[C@@H](Br)N1, C5H10BrNO**

Vibrational wavenumbers, cm⁻¹: 110, 146, 219, 242, 325, 393, 410, 424, 482, 527, 610, 695, 739, 826, 862, 901, 929, 991, 1032, 1069, 1096, 1120, 1147, 1187, 1204, 1269, 1297, 1318, 1354, 1375, 1392, 1401, 1437, 1460, 1475, 1488, 1507, 1528, 3027, 3044, 3054, 3093, 3102, 3113, 3124, 3166, 3577, 3746
Zero-point energy: 97.3 kcal/mol
Entropy at 298.15 K (vibrations below 60 cm^-1 counted as 60): 369.8 J/(mol K)
Rotational constants (GHz): 2.243, 1.043, 0.902

18
O[C@H]1CCC[C@@H](Br)N1
C -0.08 1.37 0.44
C -0.29 -1.50 -0.10
H -2.02 0.63 -0.06
C -1.07 0.81 -0.57
H 1.64 1.28 -0.49
H -1.24 1.58 -1.33
O 1.04 1.97 -0.17
H -1.22 -1.74 0.43
H 0.88 0.68 2.12
H 0.86 -1.60 1.75
H -1.33 -0.88 -1.89
H -0.55 2.17 1.01
C 0.66 -0.93 0.93
Br 2.56 -0.95 0.03
H 0.12 -2.42 -0.50
H 0.32 -0.31 -1.78
N 0.29 0.33 1.39
C -0.58 -0.48 -1.20